# Bond dissociation enthalpies, computed (isolated molecules, 298.15 K, from a machine-learned potential, ±0.5 kcal/mol)

## CS(=O)(=O)c1cocc1C#N

bond: radicals formed | bond dissociation enthalpy (kcal/mol)
- C-C: CS(=O)(=O)c1[c]coc1 + [C]#N | 139.1
- C-H: CS(=O)(=O)c1[c]occ1C#N + hydrogen atom, [H] | 123.2
- C-H: CS(=O)(=O)c1co[c]c1C#N + hydrogen atom, [H] | 121.8
- C-H: [CH2]S(=O)(=O)c1cocc1C#N + hydrogen atom, [H] | 104.7
- C-S: C[S](=O)=O + N#Cc1[c]coc1 | 87.6
- C-S: methyl radical, [CH3] + N#Cc1cocc1[S](=O)=O | 74.7

## CS(=O)(=O)c1cocc1C(F)(F)F

- C-H: CS(=O)(=O)c1[c]occ1C(F)(F)F + hydrogen atom, [H] | 122.9
- C-H: CS(=O)(=O)c1co[c]c1C(F)(F)F + hydrogen atom, [H] | 121.9
- C-F: CS(=O)(=O)c1cocc1[C](F)F + fluorine atom, [F] | 120.5
- C-C: CS(=O)(=O)c1[c]coc1 + F[C](F)F | 116.1
- C-H: [CH2]S(=O)(=O)c1cocc1C(F)(F)F + hydrogen atom, [H] | 104.5
- C-S: C[S](=O)=O + FC(F)(F)c1[c]coc1 | 87.2
- C-S: methyl radical, [CH3] + O=[S](=O)c1cocc1C(F)(F)F | 74.1

## CS(=O)(=O)c1cocc1F

- C-F: CS(=O)(=O)c1[c]coc1 + fluorine atom, [F] | 126.5
- C-H: CS(=O)(=O)c1co[c]c1F + hydrogen atom, [H] | 122.5
- C-H: CS(=O)(=O)c1[c]occ1F + hydrogen atom, [H] | 122.2
- C-H: [CH2]S(=O)(=O)c1cocc1F + hydrogen atom, [H] | 104.6
- C-S: C[S](=O)=O + Fc1[c]coc1 | 88.0
- C-S: methyl radical, [CH3] + O=[S](=O)c1cocc1F | 74.0

## CS(=O)(=O)c1cocc1S(C)(=O)=O

- C-H: CS(=O)(=O)c1[c]occ1S(C)(=O)=O + hydrogen atom, [H] | 122.7
- C-H: [CH2]S(=O)(=O)c1cocc1S(C)(=O)=O + hydrogen atom, [H] | 104.5
- C-S: C[S](=O)=O + CS(=O)(=O)c1[c]coc1 | 92.4
- C-S: methyl radical, [CH3] + CS(=O)(=O)c1cocc1[S](=O)=O | 76.6

## CS(=O)(=O)c1cocc1[N+](=O)[O-]

- C-H: CS(=O)(=O)c1[c]occ1[N+](=O)[O-] + hydrogen atom, [H] | 123.1
- C-H: CS(=O)(=O)c1co[c]c1[N+](=O)[O-] + hydrogen atom, [H] | 122.8
- C-H: [CH2]S(=O)(=O)c1cocc1[N+](=O)[O-] + hydrogen atom, [H] | 104.4
- C-S: C[S](=O)=O + O=[N+]([O-])c1[c]coc1 | 87.2
- C-S: methyl radical, [CH3] + O=[N+]([O-])c1cocc1[S](=O)=O | 75.0
- C-N: CS(=O)(=O)c1[c]coc1 + O=[N+][O-] | 74.9

## CSc1ccoc1

- C-H: CSc1[c]occ1 + hydrogen atom, [H] | 120.7
- C-H: CSc1[c]coc1 + hydrogen atom, [H] | 120.4
- C-H: CSc1c[c]oc1 + hydrogen atom, [H] | 119.3
- C-H: [CH2]Sc1ccoc1 + hydrogen atom, [H] | 94.4
- C-S: C[S] + [c]1ccoc1 | 92.3
- C-S: methyl radical, [CH3] + [S]c1ccoc1 | 64.6

## CSc1cocc1-c1ccccc1

- C-C: CSc1[c]coc1 + phenyl radical, [c]1ccccc1 | 126.4
- C-H: CSc1[c]occ1-c1ccccc1 + hydrogen atom, [H] | 120.6
- C-H: CSc1co[c]c1-c1ccccc1 + hydrogen atom, [H] | 119.3
- C-H: CSc1cocc1-c1cc[c]cc1 + hydrogen atom, [H] | 112.9
- C-H: CSc1cocc1-c1[c]cccc1 + hydrogen atom, [H] | 112.8
- C-H: CSc1cocc1-c1c[c]ccc1 + hydrogen atom, [H] | 112.6
- C-H: [CH2]Sc1cocc1-c1ccccc1 + hydrogen atom, [H] | 95.3
- C-S: C[S] + [c]1cocc1-c1ccccc1 | 93.1
- C-S: methyl radical, [CH3] + [S]c1cocc1-c1ccccc1 | 65.6

## CSc1cocc1Br

- C-H: CSc1co[c]c1Br + hydrogen atom, [H] | 120.9
- C-H: CSc1[c]occ1Br + hydrogen atom, [H] | 120.6
- C-H: [CH2]Sc1cocc1Br + hydrogen atom, [H] | 95.4
- C-S: C[S] + Brc1[c]coc1 | 94.4
- C-Br: CSc1[c]coc1 + bromine atom, [Br] | 87.5
- C-S: methyl radical, [CH3] + [S]c1cocc1Br | 66.0